Bond dissociation enthalpy by substituent, calculated (gas phase, 298.15 K, from a machine-learned potential, ±0.5 kcal/mol)

substituent	molecule	product	bond dissociation enthalpy (kcal/mol)
dimethylamino	CN(C)C(=S)Cc1cccs1	CN(C)[C]=S + [CH2]c1cccs1	66.6
2-furyl	S=C(Cc1cccs1)c1ccco1	S=[C]c1ccco1 + [CH2]c1cccs1	68.4
H	S=CCc1cccs1	[CH]=S + [CH2]c1cccs1	69.7
allyl	C=CCC(=S)Cc1cccs1	C=CC[C]=S + [CH2]c1cccs1	69.8
phenoxy	S=C(Cc1cccs1)Oc1ccccc1	S=[C]Oc1ccccc1 + [CH2]c1cccs1	73.7

substituent	molecule	product	bond dissociation enthalpy (kcal/mol)
acetyl	CC(=O)CC(C)C=O	CC(=O)[CH]C(C)C=O + [H]	92.9
carbamoyl	CC(C=O)CC(N)=O	CC([CH]C(N)=O)C=O + [H]	95.3
nitro	CC(C=O)C[N+](=O)[O-]	CC([CH][N+](=O)[O-])C=O + [H]	97.8
fluoromethyl	CC(C=O)CCF	CC([CH]CF)C=O + [H]	100.4
cyanomethyl	CC(C=O)CCC#N	CC([CH]CC#N)C=O + [H]	100.8

substituent	molecule	product	bond dissociation enthalpy (kcal/mol)
acetamido	CC(=O)NCC(=O)NCC(F)(F)F	[CH2]NC(C)=O + O=[C]NCC(F)(F)F	85.3
methyl	CCC(=O)NCC(F)(F)F	[CH2]C + O=[C]NCC(F)(F)F	88.8
trifluoromethyl	O=C(CC(F)(F)F)NCC(F)(F)F	O=[C]NCC(F)(F)F + [CH2]C(F)(F)F	89.0
propargyl	C#CCCC(=O)NCC(F)(F)F	C#CC[CH2] + O=[C]NCC(F)(F)F	90.1
hydroxymethyl	O=C(CCO)NCC(F)(F)F	O=[C]NCC(F)(F)F + [CH2]CO	91.9